Computed bond strengths (gas phase, 298.15 K, ±0.02 eV)

CON1CCC(F)C1:

| bond | radicals formed | bond dissociation enthalpy (eV) |
| --- | --- | --- |
| N-O | C[O] + FC1CC[N]C1 | 2.243 |
| C-O | [CH3] + [O]N1CCC(F)C1 | 2.290 |
| C-H | CON1[CH]C(F)CC1 + [H] | 3.998 |
| C-H | CON1[CH]CC(F)C1 + [H] | 4.126 |
| C-H | [CH2]ON1CCC(F)C1 + [H] | 4.180 |
| C-H | CON1C[CH]C(F)C1 + [H] | 4.328 |
| C-H | CON1CC[C](F)C1 + [H] | 4.331 |
| C-F | CON1C[CH]CC1 + [F] | 4.900 |

Nc1cncc(CO)c1:

| bond | radicals formed | bond dissociation enthalpy (eV) |
| --- | --- | --- |
| C-O | [CH2]c1cncc(N)c1 + [OH] | 3.537 |
| C-H | Nc1cncc([CH]O)c1 + [H] | 3.604 |
| N-H | [NH]c1cncc(CO)c1 + [H] | 3.977 |
| C-C | Nc1c[c]cnc1 + [CH2]O | 4.312 |
| C-N | [NH2] + OCc1c[c]cnc1 | 4.527 |
| O-H | Nc1cncc(C[O])c1 + [H] | 4.563 |
| C-H | Nc1[c]ncc(CO)c1 + [H] | 4.614 |
| C-H | Nc1cn[c]c(CO)c1 + [H] | 4.682 |
| C-H | Nc1[c]c(CO)cnc1 + [H] | 4.915 |